# Conformers, calculated (isolated molecules, atoms numbered as in the SMILES, hydrogens last, from a machine-learned potential, ±0.004 eV)

## CC(=O)Nc1cc2ccc(N(C)C)cc2o1

| conformer | shape | energy above the lowest (eV) |
| --- | --- | --- |
| 1 | C1-C2-N4-C5 -179°; C2-N4-C5-C6 0°; C9-C10-N11-C12 23° | 0.000 |
| 2 | C1-C2-N4-C5 -3°; C2-N4-C5-C6 117°; C9-C10-N11-C12 22° | 0.068 |
| 3 | C1-C2-N4-C5 0°; C2-N4-C5-C6 0°; C9-C10-N11-C12 -166° | 0.093 |
| 4 | C1-C2-N4-C5 0°; C2-N4-C5-C6 4°; C9-C10-N11-C12 -131° | 0.115 |
| 5 | C1-C2-N4-C5 0°; C2-N4-C5-C6 -180°; C9-C10-N11-C12 23° | 0.149 |

## C[Si](C)(C)[C@H]1[C@H](S)COC[C@]1(C#N)OC(F)(F)F

| conformer | shape | energy above the lowest (eV) |
| --- | --- | --- |
| 1 | C1-Si2-C5-C6 94°; C5-C6-S7-H30 -61°; C10-C11-O14-C15 51°; C11-O14-C15-F16 164°; Si2 on C5 equatorial; S7 on C6 equatorial; C12 on C11 axial; O14 on C11 equatorial | 0.000 |
| 2 | C1-Si2-C5-C6 -148°; C5-C6-S7-H30 -61°; C10-C11-O14-C15 76°; C11-O14-C15-F16 -173°; Si2 on C5 equatorial; S7 on C6 equatorial; C12 on C11 axial; O14 on C11 equatorial | 0.020 |
| 3 | C1-Si2-C5-C6 93°; C5-C6-S7-H30 173°; C10-C11-O14-C15 51°; C11-O14-C15-F16 -77°; Si2 on C5 equatorial; S7 on C6 equatorial; C12 on C11 axial; O14 on C11 equatorial | 0.024 |
| 4 | C1-Si2-C5-C6 -150°; C5-C6-S7-H30 174°; C10-C11-O14-C15 77°; C11-O14-C15-F16 -171°; Si2 on C5 equatorial; S7 on C6 equatorial; C12 on C11 axial; O14 on C11 equatorial | 0.045 |
| 5 | C1-Si2-C5-C6 -149°; C5-C6-S7-H30 89°; C10-C11-O14-C15 50°; C11-O14-C15-F16 164°; Si2 on C5 equatorial; S7 on C6 equatorial; C12 on C11 axial; O14 on C11 equatorial | 0.080 |

## C[Si](C)(C)[C@H]1[C@H](S)COC[C@@]1(C#N)OC(F)(F)F

| conformer | shape | energy above the lowest (eV) |
| --- | --- | --- |
| 1 | C1-Si2-C5-C6 -31°; C5-C6-S7-H30 -58°; C10-C11-O14-C15 -49°; C11-O14-C15-F16 -163°; Si2 on C5 equatorial; S7 on C6 equatorial; C12 on C11 equatorial; O14 on C11 axial | 0.000 |
| 2 | C1-Si2-C5-C6 -150°; C5-C6-S7-H30 -60°; C10-C11-O14-C15 -74°; C11-O14-C15-F16 -70°; Si2 on C5 equatorial; S7 on C6 equatorial; C12 on C11 equatorial; O14 on C11 axial | 0.032 |
| 3 | C1-Si2-C5-C6 90°; C5-C6-S7-H30 87°; C10-C11-O14-C15 -50°; C11-O14-C15-F16 -43°; Si2 on C5 equatorial; S7 on C6 equatorial; C12 on C11 equatorial; O14 on C11 axial | 0.080 |
| 4 | C1-Si2-C5-C6 -153°; C5-C6-S7-H30 -57°; C10-C11-O14-C15 25°; C11-O14-C15-F16 66°; Si2 on C5 equatorial; S7 on C6 equatorial; C12 on C11 equatorial; O14 on C11 axial | 0.168 |
| 5 | C1-Si2-C5-C6 86°; C5-C6-S7-H30 92°; C10-C11-O14-C15 28°; C11-O14-C15-F16 64°; Si2 on C5 equatorial; S7 on C6 equatorial; C12 on C11 equatorial; O14 on C11 axial | 0.245 |

## C[Si](C)(C)[C@H]1[C@@H](S)COC[C@]1(C#N)OC(F)(F)F

| conformer | shape | energy above the lowest (eV) |
| --- | --- | --- |
| 1 | C1-Si2-C5-C6 147°; C5-C6-S7-H30 74°; C10-C11-O14-C15 46°; C11-O14-C15-F16 45°; Si2 on C5 equatorial; S7 on C6 axial; C12 on C11 axial; O14 on C11 equatorial | 0.000 |
| 2 | C1-Si2-C5-C6 148°; C5-C6-S7-H30 76°; C10-C11-O14-C15 -35°; C11-O14-C15-F16 70°; Si2 on C5 equatorial; S7 on C6 axial; C12 on C11 axial; O14 on C11 equatorial | 0.062 |
| 3 | C1-Si2-C5-C6 -90°; C5-C6-S7-H30 -153°; C10-C11-O14-C15 47°; C11-O14-C15-F16 166°; Si2 on C5 equatorial; S7 on C6 axial; C12 on C11 axial; O14 on C11 equatorial | 0.100 |